Isomers (calculated, isolated molecules, 298.15 K)

C9H17NO2S (±0.01 eV)

isomer,enthalpy above the lowest of these (eV)
C=C[C@H](N/C=C\C(C)C)S(C)(=O)=O,0.000
C=C[C@H](N/C=C/C(C)C)S(C)(=O)=O,0.041

C9H14BrNO4S2 (±0.012 eV)

isomer,enthalpy above the lowest of these (eV)
CN(C)[C@]1(Br)O[C@H]1S[C@@]1(C=O)C[C@@H]1S(C)(=O)=O,0.000
CN(C)[C@]1(Br)O[C@H]1S[C@]1(C=O)C[C@H]1S(C)(=O)=O,0.009
CN(C)[C@]1(Br)O[C@H]1S[C@]1(C=O)C[C@@H]1S(C)(=O)=O,0.032
CN(C)[C@]1(Br)O[C@@H]1S[C@]1(C=O)C[C@H]1S(C)(=O)=O,0.041

C9H11FN2O2S (±0.03 eV)

isomer,enthalpy above the lowest of these (eV)
C[C@H](CF)[C@@]1(C(=O)O)Cc2csnc2N1,0.000
CC(=O)Oc1ccc(F)cc1SCNN,1.252

C11H13N3O2 (±0.011 eV)

isomer,enthalpy above the lowest of these (eV)
O=C(O)c1nccc(/C=N/C2CCCC2)n1,0.000
O=C(O)c1nccc(/C=N\C2CCCC2)n1,0.273

C11H13ClN2O (±0.011 eV)

isomer,enthalpy above the lowest of these (eV)
CN(C)[C@H]1NC(=O)[C@@H]1c1ccc(Cl)cc1,0.000
CN(C)[C@H]1NC(=O)[C@H]1c1ccc(Cl)cc1,0.044

C8H16O3S (±0.02 eV)

isomer,enthalpy above the lowest of these (eV)
CC(C)[C@H]1CO[C@@H](S(C)(=O)=O)C1,0.000
CS(=O)(=O)[C@@H]1C[C@](C)(CCO)C1,0.465